# Heats of reaction, calculated (isolated molecules, 298.15 K, from a machine-learned potential, ±0.03 eV)

| reaction | ΔH (eV) | Gibbs energy of reaction (eV) | log10 K |
| --- | --- | --- | --- |
| NCOC(=O)C(N)C1(Cl)CC1 + Cl → NCOC(=O)C(N)C1CC1 + ClCl | 1.258 | 1.209 | -20.4 |
| NCOC(=O)C(N)C1CC1Cl + Cl → NCOC(=O)C(N)C1CC1 + ClCl | 1.174 | 1.149 | -19.4 |
| CC(N)C1CC1 + NCOC=O → NCOC(=O)C(N)C1CC1 + C | -0.339 | -0.252 | 4.3 |
| CC(C)C(N)C(=O)OCN → NCOC(=O)C(N)C1CC1 + [H][H] | 1.696 | 1.328 | -22.4 |
| O=C1OC(C2(Cl)CC2)CC1S + Cl → O=C1OC(C2CC2)CC1S + ClCl | 1.259 | 1.220 | -20.6 |
| O=C1OC(C2CC2)CC1(S)Cl + Cl → O=C1OC(C2CC2)CC1S + ClCl | 1.179 | 1.143 | -19.3 |
| CC(C)C1CC(S)C(=O)O1 → O=C1OC(C2CC2)CC1S + [H][H] | 1.651 | 1.299 | -22.0 |
| CCCC1CC(S)C(=O)O1 → O=C1OC(C2CC2)CC1S + [H][H] | 1.577 | 1.243 | -21.0 |
| CC(=O)Cc1cc([N+](=O)[O-])c(N)s1 + O → CC(=O)Cc1ccc(N)s1 + O[N+](=O)[O-] | 1.511 | 1.423 | -24.1 |
| Nc1ccc(CC(=O)CCl)s1 + Cl → CC(=O)Cc1ccc(N)s1 + ClCl | 1.104 | 1.061 | -17.9 |
| CC(O)(O)Cc1ccc(N)s1 → CC(=O)Cc1ccc(N)s1 + O | 0.286 | -0.248 | 4.2 |
| CC=O + CCc1ccc(N)s1 → CC(=O)Cc1ccc(N)s1 + C | -0.398 | -0.315 | 5.3 |
| NC1CC(S)CO1 + N#N → [N-]=[N+]=NC1CC(S)CO1 + [H][H] | 3.383 | 3.452 | -58.4 |
| [N-]=[N+]=NC1CC(S)C(Cl)O1 + Cl → [N-]=[N+]=NC1CC(S)CO1 + ClCl | 1.437 | 1.393 | -23.5 |
| [N-]=[N+]=NC1CC(S)(Cl)CO1 + Cl → [N-]=[N+]=NC1CC(S)CO1 + ClCl | 1.208 | 1.165 | -19.7 |
| SC1COC(n2ccnn2)C1 → [N-]=[N+]=NC1CC(S)CO1 + C#C | 2.819 | 2.233 | -37.7 |
| Cc1c(NO)cnnc1Cl + Cl → Cc1cnncc1NO + ClCl | 1.263 | 1.246 | -21.1 |
| Cc1cnnc([N+](=O)[O-])c1NO + O → Cc1cnncc1NO + O[N+](=O)[O-] | 1.042 | 0.966 | -16.3 |
| ONc1cnncc1CCl + Cl → Cc1cnncc1NO + ClCl | 1.172 | 1.139 | -19.3 |
| Cc1cnnc(Cl)c1NO + Cl → Cc1cnncc1NO + ClCl | 1.235 | 1.204 | -20.4 |
| CC(=O)NCCC(Cl)c1cccc(CN)c1 → CC(=O)NCC=Cc1cccc(CN)c1 + Cl | 0.598 | 0.111 | -1.9 |
| CC(=O)NCCCc1cccc(CN)c1 → CC(=O)NCC=Cc1cccc(CN)c1 + [H][H] | 1.200 | 0.823 | -13.9 |
| CC(=O)NCCC(O)c1cccc(CN)c1 → CC(=O)NCC=Cc1cccc(CN)c1 + O | 0.338 | -0.103 | 1.7 |
| CC(=O)NCC(O)Cc1cccc(CN)c1 → CC(=O)NCC=Cc1cccc(CN)c1 + O | 0.492 | 0.017 | -0.3 |
| ClC1CCCC23CCSCCC2CC13 + Cl → C1CCC23CCSCCC2CC3C1 + ClCl | 1.319 | 1.310 | -22.1 |
| ClC1CC2CC3CCCCC32CCS1 + Cl → C1CCC23CCSCCC2CC3C1 + ClCl | 1.203 | 1.196 | -20.2 |
| O=S1CCC2CC3CCCCC32CC1 + O → C1CCC23CCSCCC2CC3C1 + OO | 2.193 | 2.149 | -36.3 |
| C1CCC2CCCCC2CCSC1 → C1CCC23CCSCCC2CC3C1 + [H][H] | 1.022 | 0.664 | -11.2 |
| O=[N+]([O-])C1OCCC(Cl)S1 + Cl → O=[N+]([O-])C1OCCCS1 + ClCl | 1.172 | 1.149 | -19.4 |
| NC1OCCCS1 + 2 O → O=[N+]([O-])C1OCCCS1 + 3 [H][H] | 4.837 | 4.691 | -79.3 |
| O=[N+]([O-])C1OCCCS1=O + O → O=[N+]([O-])C1OCCCS1 + OO | 2.060 | 2.003 | -33.9 |
| O=[N+]([O-])C1OC(Cl)CCS1 + Cl → O=[N+]([O-])C1OCCCS1 + ClCl | 1.199 | 1.179 | -19.9 |
| CC(=O)c1ccc(C(N)=O)nn1 → CC(=O)c1ccc(C#N)nn1 + O | 1.151 | 0.652 | -11.0 |
| N#Cc1ccc(C(=O)CCl)nn1 + Cl → CC(=O)c1ccc(C#N)nn1 + ClCl | 1.007 | 0.975 | -16.5 |
| CC(=O)c1nnc(C#N)cc1[N+](=O)[O-] + O → CC(=O)c1ccc(C#N)nn1 + O[N+](=O)[O-] | 0.734 | 0.675 | -11.4 |
| C#N + CC(=O)c1ccc(C)nn1 → CC(=O)c1ccc(C#N)nn1 + C | -0.049 | -0.004 | 0.1 |
| CC + COC1CCSC1 → CCOC1CCSC1 + C | -0.256 | -0.225 | 3.8 |
| ClCCOC1CCSC1 + Cl → CCOC1CCSC1 + ClCl | 1.173 | 1.157 | -19.6 |
| CC(Cl)OC1CCSC1 + Cl → CCOC1CCSC1 + ClCl | 1.518 | 1.470 | -24.8 |
| CCOC1CCS(=O)C1 + O → CCOC1CCSC1 + OO | 2.253 | 2.188 | -37.0 |
| COC(=O)CCc1cc(F)ccc1Cl + Cl → COC(=O)CCc1cccc(F)c1 + ClCl | 1.283 | 1.252 | -21.2 |
| COC(=O)C(Cl)Cc1cccc(F)c1 + Cl → COC(=O)CCc1cccc(F)c1 + ClCl | 1.156 | 1.132 | -19.1 |
| CO + O=C(O)CCc1cccc(F)c1 → COC(=O)CCc1cccc(F)c1 + O | -0.220 | -0.159 | 2.7 |
| O=C(CCc1cccc(F)c1)OCCl + Cl → COC(=O)CCc1cccc(F)c1 + ClCl | 1.226 | 1.188 | -20.1 |
| CC=CSCC1CC=CCC1 → C=CCSC=CC + C=CC=C | 1.716 | 1.067 | -18.0 |
| C=CCSC=C + CC → C=CCSC=CC + C | -0.237 | -0.205 | 3.5 |
| C=CCSCCC → C=CCSC=CC + [H][H] | 1.199 | 0.813 | -13.7 |
| C=CCSC=CCCl + Cl → C=CCSC=CC + ClCl | 1.190 | 1.158 | -19.6 |